Proton affinities of CCC(N)C(=O)NCC1CC1, calculated (gas phase, 298.15 K, ±2 kJ/mol)

ion formed	atom	proton affinity (kJ/mol)
CCC([NH3+])C(=O)NCC1CC1	N	947
CCC(N)C(=[OH+])NCC1CC1	O	946